**Tautomeric equilibria (computed, gas phase, 298.15 K, machine-learned potential, ±1.9 kJ/mol)**

{"tautomer_a": "CNC(=O)C(N)CC(C)=O", "tautomer_b": "CNC(O)=C(N)C=C(C)O", "delta_h_a_to_b_kj_per_mol": 118, "delta_g_a_to_b_kj_per_mol": 125}
{"tautomer_a": "CNC(=O)C(N)CC(C)=O", "tautomer_b": "CN=C(O)C(N)CC(C)=O", "delta_h_a_to_b_kj_per_mol": 54, "delta_g_a_to_b_kj_per_mol": 56}
{"tautomer_a": "CNC(=O)C(N)CC(C)=O", "tautomer_b": "C=C(O)C=C(N)C(O)NC", "delta_h_a_to_b_kj_per_mol": 145, "delta_g_a_to_b_kj_per_mol": 149}
{"tautomer_a": "CNC(=O)C(N)CC(C)=O", "tautomer_b": "CNC(O)C(=N)C=C(C)O", "delta_h_a_to_b_kj_per_mol": 96, "delta_g_a_to_b_kj_per_mol": 101}